Geometry (calculated, isolated molecules, Å, at the energy minimum)

C#CN(C)[C@@H]1[C@@H](Br)[C@H](OC)C[C@@H]1OCC, C11H18BrNO2

33
C#CN(C)[C@@H]1[C@@H](Br)[C@H](OC)C[C@@H]1OCC
O 0.6046 -1.7253 0.1833
C 2.3344 2.0518 0.4335
H 1.7888 -4.0087 0.6797
C -1.8614 0.7393 -0.8264
O -2.9784 1.4013 -0.2967
H 3.0300 2.0674 1.2680
Br -0.4735 3.0258 -1.9177
C 1.8484 -2.1340 -0.3625
H -1.4976 -0.4341 0.9426
H 1.6822 -2.5614 -1.3590
C -4.1923 0.7519 -0.6072
H 1.2077 0.8102 -1.4606
H -2.0080 0.5671 -1.9011
C 2.4514 -3.1522 0.5719
C -0.6283 1.6022 -0.6033
H 2.5088 -1.2685 -0.4655
H -4.2578 -0.2288 -0.1301
H 1.7634 2.9843 0.4281
H 3.4092 -3.4979 0.1860
H 0.0535 0.5312 3.8720
H 2.8919 1.9754 -0.4981
H -0.0473 -1.0921 -1.6489
C -1.4785 -0.5711 -0.1394
H -4.9939 1.3824 -0.2350
H -2.1164 -1.4098 -0.4089
H -4.3037 0.6290 -1.6887
C 0.4457 0.6650 2.8958
N 1.4766 0.8730 0.5636
C -0.0443 -0.7683 -0.5983
H 2.6087 -2.7101 1.5536
H -0.7365 2.1042 0.3571
C 0.9208 0.7425 1.7886
C 0.5917 0.6582 -0.5763

Rotational constants (GHz): 0.587, 0.314, 0.262

C#CN(C)[C@@H]1[C@@H](Br)[C@H](OC)C[C@H]1OCC, C11H18BrNO2

33
C#CN(C)[C@@H]1[C@@H](Br)[C@H](OC)C[C@H]1OCC
C 0.2379 -0.8380 0.0679
C 1.3632 0.8006 -2.3829
H -1.4968 -3.0476 -0.1120
H 0.5240 0.2225 3.2359
C 0.7664 0.5972 -0.0955
C -1.8362 1.0994 3.1790
C -2.8435 0.2268 -1.0588
C -1.8534 -0.4622 -0.9979
N -0.7450 -1.2303 -0.9378
H -0.0533 -3.1837 -1.1340
O 1.8049 0.7150 -1.0339
H 2.2078 0.3648 1.4627
O -0.8556 1.3476 2.1942
C 1.2833 0.9211 1.2960
H 1.4708 1.9803 1.4491
H 1.0935 -1.5023 -0.0575
C -1.0032 -2.6675 -1.0111
H -1.6346 -2.8664 -1.8726
Br 0.4179 -2.4748 2.4619
H -2.3505 0.1484 3.0172
H 0.9148 -0.1457 -2.6940
C 2.5588 1.1425 -3.2370
H -1.3510 -1.0060 1.5597
H 2.9904 2.0913 -2.9244
H -3.6973 0.8487 -1.1504
H -2.5613 1.9048 3.1141
C -0.2697 -0.9064 1.5245
H -0.0617 1.2651 -0.3555
H 2.2634 1.2205 -4.2824
H 3.3218 0.3715 -3.1496
C 0.1914 0.3986 2.2100
H -1.3889 1.0904 4.1770
H 0.5917 1.5738 -2.4619

Rotational constants (GHz): 0.541, 0.309, 0.295

O=C[C@@](O)(c1cnccc1S)[C@@]12CCCC[C@@H]1CCCCN2, C17H24N2O2S

46
O=C[C@@](O)(c1cnccc1S)[C@@]12CCCC[C@@H]1CCCCN2
H -1.1709 -1.4449 -2.7779
C -0.4362 -0.8734 2.6897
H -2.4714 0.7764 4.8442
H 0.0491 -2.8575 -1.6867
H 1.3263 0.9968 -2.3874
H -3.0587 -0.0371 -2.8151
H 1.8776 2.3415 1.0265
H -0.5425 0.1765 -2.8639
O 3.2998 1.0673 1.6724
O 1.9105 -1.0140 1.1240
C -1.5877 1.6249 -0.1503
C 1.1921 0.1881 0.9872
C 2.1967 1.3179 1.2462
H 2.3966 1.4569 -1.0934
H 0.0217 2.1552 -1.2688
H -1.8320 2.5741 0.3314
C -1.0614 -0.5230 -2.2030
C 1.7760 -1.7215 -2.3103
C -2.4571 0.0137 -1.9052
C -2.4707 1.4372 -1.3758
C 0.6171 0.3731 -0.4743
H 1.3209 -1.4350 -3.2632
H -2.9390 -0.6449 -1.1761
H 2.3920 -2.5995 -2.5089
N -0.1476 1.6285 -0.4234
H -3.4932 1.7243 -1.1194
H 2.7362 -0.7714 1.5736
C 0.6925 -2.0663 -1.2956
C 2.6415 -0.5754 -1.8019
C 0.1333 0.2622 2.0918
C -0.2803 1.5087 2.5817
H -0.8795 -1.1581 -0.1630
C -0.2000 -0.8562 -0.9664
H 3.3668 -0.2801 -2.5621
H -2.1403 2.1285 -2.1584
H -1.8599 -1.5095 4.1793
C -1.3926 -0.6668 3.6895
H -1.8126 0.8482 0.5794
H 1.1582 -2.4501 -0.3937
S -0.0124 -2.5295 2.2509
N -1.1845 1.7120 3.5359
H -1.0497 -3.0573 2.9152
H 0.1272 2.4080 2.1426
C 1.7774 0.6336 -1.4588
C -1.7328 0.6174 4.0692
H 3.2034 -0.8995 -0.9278

Rotational constants (GHz): 0.354, 0.260, 0.229

O=C[C@@](O)(c1cnccc1S)[C@@]12CCCC[C@H]1CCCCN2, C17H24N2O2S

46
O=C[C@@](O)(c1cnccc1S)[C@@]12CCCC[C@H]1CCCCN2
C 0.0421 0.3609 -0.0692
C 2.3083 1.8122 -1.4603
H 3.2444 1.6779 0.4831
H 1.3443 0.6157 1.6442
H 2.6799 -1.3386 0.9432
S -1.9909 -2.7048 1.8732
H -2.2237 -3.0884 3.1358
C -0.2609 -2.4541 2.1474
C -2.0830 1.6764 0.5059
O -1.0947 -1.7597 -0.4435
C -0.1032 1.0621 -1.4460
C 1.9662 -1.7729 1.6222
H -1.0162 0.3784 1.6705
H -0.3610 -3.4173 4.0749
H 0.9941 1.6884 -3.1596
C -3.0840 1.4792 -0.6286
H -1.6947 -1.0798 -0.0663
C -1.3131 0.6685 -2.3100
H -1.5815 -0.3773 -2.1761
H -3.8727 2.2276 -0.5212
C 1.6216 -2.7857 3.6166
N 2.4798 -2.2193 2.7650
H -0.2711 2.1084 -1.1649
H -2.6427 1.7734 1.4361
C 2.5092 1.1354 -0.1127
H 0.8502 2.0900 0.8421
H -1.5279 2.6136 0.3785
H -3.3099 1.3459 -2.7517
C 1.2022 1.1237 -2.2486
N -1.2128 0.5139 0.6870
C 0.6155 -1.8308 1.2420
C 0.1756 -1.2491 -0.1058
H 2.0303 2.8591 -1.3028
H 3.2384 1.8103 -2.0296
O 2.2062 -2.0641 -1.2170
H 2.0339 -3.1503 4.5486
H -3.5538 0.5029 -0.4823
H -1.0318 0.7844 -3.3590
H 2.9150 0.1384 -0.2809
H 1.5327 0.1378 -2.5755
C 1.1949 1.0658 0.6625
H -2.2122 2.6072 -2.2319
C -2.5140 1.5725 -2.0396
C 1.0438 -1.7567 -1.2607
C 0.2753 -2.9272 3.3517
H 0.4519 -1.8541 -2.1866

Rotational constants (GHz): 0.394, 0.250, 0.192

O=C[C@@](O)(c1cnccc1S)[C@]12CCCC[C@@H]1CCCCN2, C17H24N2O2S

46
O=C[C@@](O)(c1cnccc1S)[C@]12CCCC[C@@H]1CCCCN2
C 0.0672 -1.3415 1.0368
C 1.4556 -1.9737 1.0382
O 1.9195 0.8231 -0.1504
C -0.2180 -0.3694 -0.1241
H -1.9585 0.0394 0.8354
H -2.3816 -1.9879 -0.5504
C 1.5155 -1.7664 -1.4618
S 3.0291 1.2294 2.2038
C 0.0757 2.1036 -0.8638
H 1.0138 -3.5400 -0.3609
C -1.5597 0.1846 -2.8923
H -1.7594 0.3589 -3.9508
H -1.7238 2.0762 1.1048
H 1.5274 -2.6681 1.8774
C 0.3332 1.5958 1.4865
O 0.8731 2.6775 -1.5688
H 0.5924 0.4622 -2.8689
H -2.4992 -1.7462 -2.8148
N -1.2629 2.6367 3.0084
H -0.9786 2.3869 -0.8310
H 1.7398 2.3697 4.4687
C -0.9270 2.1060 1.8338
H -0.1264 -0.8321 1.9844
H 1.5893 -2.3372 -2.3909
C -2.6151 -0.7686 -2.3411
H 2.2165 -1.2105 1.1898
N -1.6608 -0.0195 -0.1304
C -0.1316 -0.3444 -2.7394
H 2.1685 1.5358 -0.7628
C -2.5804 -0.9399 -0.8038
H -0.5616 -1.9542 -1.4425
H 0.0607 -1.0512 -3.5513
H -0.6776 -2.1406 0.9535
C -0.2939 2.6951 3.9229
H -3.5661 -0.7125 -0.3989
H 3.3803 1.5244 3.4637
C 0.1323 -1.1067 -1.4421
C 1.7114 -2.7001 -0.2744
H -1.6753 1.1479 -2.3998
H 2.3006 -1.0147 -1.4805
C 1.3506 1.7155 2.4520
C 0.9989 2.2677 3.6884
H -0.5608 3.1150 4.8840
C 0.5478 0.9948 0.0848
H -3.5985 -0.3995 -2.6340
H 2.7175 -3.1214 -0.2874

Rotational constants (GHz): 0.412, 0.236, 0.203

O=C(Nc1cc(C[C@@H]2CCS2)ccn1)Nc1ccn[nH]1, C13H15N5OS

35
O=C(Nc1cc(C[C@@H]2CCS2)ccn1)Nc1ccn[nH]1
C 0.5445 -2.0812 2.7028
C 0.6099 -0.1471 1.1124
C 1.9802 -4.2594 2.7895
C -0.1167 -1.1408 1.7386
H -3.3526 5.1048 -4.7996
N -1.3525 5.2003 -4.2381
H 4.0405 -4.4832 1.9382
C 0.3988 2.6119 -1.4105
H 0.3365 4.6175 -3.1879
H 2.4501 -3.7141 3.6073
H -3.0459 -0.5062 0.1713
H -2.0815 -2.0437 1.8572
C 2.9912 -4.5074 1.6620
C -0.0251 0.6692 0.1632
H -0.1735 -2.3995 3.4629
N -0.8871 2.6137 -1.8306
C -1.3864 3.5063 -2.7705
H 1.3735 -1.5824 3.2062
H 1.4902 -5.1459 3.1900
C 1.0750 -3.3112 1.9879
N 0.7283 1.6547 -0.4546
S 2.4210 -3.0076 0.7678
O 1.2645 3.3785 -1.8046
N -1.3078 0.5367 -0.1597
C -2.6651 3.6141 -3.2760
H -1.4992 1.9122 -1.4207
H -3.5189 3.0115 -3.0254
H 1.7009 1.7096 -0.2049
H 2.7801 -5.4022 1.0820
N -0.6412 4.4595 -3.3622
C -2.5750 4.6873 -4.1838
C -1.4671 -1.2846 1.3943
H 1.6565 0.0003 1.3444
C -2.0053 -0.4301 0.4562
H 0.2592 -3.8415 1.4948

Rotational constants (GHz): 0.925, 0.112, 0.105